Vibrations, computed (isolated molecules, harmonic)

**C#CC[C@@H]1O[C@@H]1CC=C, C8H10O**

Harmonic vibrations (cm^-1): 50, 52, 84, 129, 214, 253, 330, 364, 388, 460, 476, 543, 645, 650, 657, 803, 836, 921, 941, 943, 962, 977, 1028, 1043, 1061, 1106, 1172, 1184, 1231, 1249, 1297, 1306, 1327, 1335, 1412, 1460, 1476, 1503, 1510, 1694, 2177, 3052, 3061, 3096, 3113, 3124, 3137, 3143, 3155, 3237, 3462
Zero-point energy: 98.4 kcal/mol
Entropy at 298.15 K (vibrations below 60 cm^-1 counted as 60): 407.2 J/(mol K)
Rotational constants (GHz): 1.913, 1.266, 0.824

**C#CC[C@@H]1O[C@@H]1CO, C6H8O2**

Harmonic vibrations (cm^-1): 61, 102, 137, 230, 277, 337, 389, 415, 450, 508, 573, 656, 661, 807, 841, 935, 954, 998, 1047, 1076, 1085, 1134, 1177, 1226, 1236, 1290, 1324, 1364, 1409, 1440, 1483, 1510, 1526, 2173, 3048, 3068, 3110, 3115, 3138, 3149, 3459, 3788
Zero-point energy: 81.1 kcal/mol
Entropy at 298.15 K (vibrations below 60 cm^-1 counted as 60): 374.9 J/(mol K)
Rotational constants (GHz): 2.639, 1.872, 1.209

**C#CC[C@@H]1O[C@@H]1COC, C7H10O2**

Harmonic vibrations (cm^-1): 34, 51, 106, 140, 178, 224, 301, 329, 350, 413, 440, 512, 558, 650, 658, 788, 862, 937, 947, 964, 994, 1066, 1080, 1143, 1151, 1188, 1195, 1226, 1232, 1294, 1319, 1334, 1368, 1424, 1477, 1487, 1490, 1503, 1510, 1519, 2178, 3009, 3019, 3062, 3078, 3097, 3114, 3131, 3142, 3146, 3464
Zero-point energy: 98.5 kcal/mol
Entropy at 298.15 K (vibrations below 60 cm^-1 counted as 60): 410.1 J/(mol K)
Rotational constants (GHz): 3.267, 0.884, 0.760